Calculated positions (Å) and forces (kcal/mol/Å, ±0.2), a distorted molecule. Atoms in the order of the SMILES, hydrogens last

## O=C(O)c1cccnc1[SiH3]

Energy above the relaxed shape: 174.0 kcal/mol

Positions:
O1 -1.920 1.020 -1.161
C2 -1.932 0.794 -0.014
O3 -2.501 0.919 0.998
C4 -0.315 0.022 0.388
C5 -0.224 -0.224 1.781
C6 1.018 -1.028 1.875
C7 2.062 -1.062 0.897
N8 1.658 -0.440 -0.302
C9 0.582 -0.145 -0.487
Si10 0.387 0.351 -2.329
H11 -3.342 1.293 0.622
H12 -1.061 -0.154 2.528
H13 1.207 -1.285 3.138
H14 2.966 -1.575 1.326
H15 -0.613 -0.126 -3.090
H16 0.487 1.888 -2.529
H17 1.712 0.090 -3.153

Forces:
O1 -72.8 40.9 -66.6
C2 329.1 -122.7 -126.0
O3 -184.9 55.8 141.4
C4 -259.8 67.7 183.7
C5 60.8 -63.0 -70.7
C6 0.5 28.9 127.5
C7 -84.7 22.0 47.6
N8 465.0 -174.9 92.2
C9 -252.6 107.2 -206.5
Si10 82.6 69.5 -4.7
H11 -12.5 4.8 36.9
H12 32.0 2.1 -19.3
H13 0.1 0.1 -91.5
H14 -9.4 22.2 -43.5
H15 -57.2 -29.7 -36.2
H16 -11.5 -21.5 10.2
H17 -24.8 -9.4 25.7